Computed geometry and vibrations (gas phase, Å, at the energy minimum)

**O=C(Oc1ccccc1)c1cccc2ccccc12, C17H12O2**

31
O=C(Oc1ccccc1)c1cccc2ccccc12 C17H12O2
C 0.6909 -0.6164 -0.5050
C 0.0647 0.5987 -2.6198
C -1.0843 0.4978 2.4781
C 0.8581 -0.3326 -1.8987
C -0.7829 1.6340 3.2088
C 2.7250 -1.9320 -1.9104
H 2.9181 -1.2575 -4.4761
C 1.3362 0.1681 -4.6360
H 3.1746 -2.8900 -0.0599
C -2.2841 -0.1770 2.6418
H -0.7371 1.1094 -2.1141
C -2.9189 1.4459 4.3110
H -4.1437 -0.2086 3.6988
C -3.2034 0.3064 3.5645
C 2.5439 -2.1819 -0.5770
C 2.1185 -0.7349 -3.9678
O -0.1071 0.0065 1.6156
O -1.4285 0.4616 -0.1508
H 1.3889 -1.7040 1.1804
C 0.3033 0.8390 -3.9494
C 1.9031 -1.0033 -2.5935
H -2.4926 -1.0566 2.0510
H 1.5075 0.3692 -5.6838
H 3.5041 -2.4388 -2.4649
C 1.5274 -1.5109 0.1278
C -1.7094 2.1070 4.1326
H -1.4836 2.9918 4.7102
H -0.3121 1.5531 -4.4783
H 0.1635 2.1305 3.0519
C -0.4029 0.0105 0.2840
H -3.6369 1.8149 5.0290

Frequencies (harmonic, cm-1): 19, 31, 47, 65, 106, 173, 181, 198, 232, 292, 370, 390, 417, 422, 448, 473, 505, 516, 517, 553, 595, 622, 634, 668, 700, 739, 750, 763, 788, 797, 806, 826, 841, 856, 882, 887, 932, 948, 981, 981, 997, 1002, 1004, 1008, 1022, 1044, 1047, 1094, 1095, 1143, 1163, 1172, 1184, 1186, 1212, 1234, 1239, 1269, 1303, 1323, 1348, 1376, 1404, 1429, 1475, 1490, 1497, 1530, 1553, 1624, 1636, 1645, 1648, 1670, 1788, 3176, 3178, 3187, 3190, 3196, 3202, 3205, 3205, 3212, 3216, 3222, 3248
Zero-point energy: 151.9 kcal/mol
Entropy at 298.15 K (vibrations below 60 cm^-1 counted as 60): 505.9 J/(mol K)
Rotational constants (GHz): 1.036, 0.189, 0.170

**O=C(Oc1ccccc1)c1cnccn1, C11H8N2O2**

23
O=C(Oc1ccccc1)c1cnccn1 C11H8N2O2
N -0.3946 4.0649 -1.8672
O -0.3497 -0.3236 -0.0843
C -1.5741 3.7538 -2.4039
C 0.2187 -1.3543 0.6649
H -2.0660 4.5203 -2.9875
C 0.3228 0.8377 -0.1559
C 0.9411 -3.6313 0.7351
C -0.4038 1.8532 -0.9799
C 0.4650 -1.2026 2.0204
H -3.1207 2.2750 -2.6779
C 0.4464 -2.5524 0.0105
C -2.1626 2.5039 -2.2316
H 1.1462 3.3158 -0.7000
C 0.1885 3.1031 -1.1519
H 1.5869 -4.3393 2.6547
H 0.2312 -2.6289 -1.0450
H 0.2793 -0.2552 2.5028
H 1.1613 -2.1824 3.7888
O 1.3830 1.0600 0.3650
C 0.9615 -2.2875 2.7322
N -1.5830 1.5421 -1.5182
C 1.2009 -3.5005 2.0941
H 1.1216 -4.5719 0.2349

Frequencies (harmonic, cm-1): 20, 36, 50, 82, 161, 173, 258, 311, 376, 408, 416, 449, 474, 513, 577, 622, 624, 699, 731, 739, 770, 784, 836, 841, 880, 884, 932, 979, 981, 1002, 1003, 1021, 1034, 1044, 1067, 1096, 1134, 1173, 1186, 1195, 1201, 1239, 1319, 1321, 1334, 1349, 1439, 1492, 1504, 1530, 1582, 1621, 1644, 1650, 1791, 3181, 3188, 3197, 3197, 3208, 3213, 3216, 3220
Zero-point energy: 107.5 kcal/mol
Entropy at 298.15 K (vibrations below 60 cm^-1 counted as 60): 454.3 J/(mol K)
Rotational constants (GHz): 2.224, 0.283, 0.265

**O=C(Oc1ccccc1)c1cnncc1/C=N\O, C12H9N3O3**

27
O=C(Oc1ccccc1)c1cnncc1/C=N\O C12H9N3O3
N -1.8918 3.6821 0.9661
H -0.6415 -2.3430 1.3649
C 2.5069 -3.4697 1.9743
O 0.4315 -0.9555 -0.5984
C 1.1255 -1.7711 0.3028
C -1.2570 2.2528 -0.9382
O 0.1664 0.6157 1.0004
C -1.0275 0.4056 -2.4192
C -1.0244 3.0153 0.3052
H 2.9982 -1.3381 -0.6277
H -0.0321 3.0396 0.7291
O -3.1741 3.5754 0.4225
C -0.7669 0.9761 -1.1674
C 2.4934 -1.8993 0.1449
H -0.6799 -0.5898 -2.6495
C 0.4272 -2.4699 1.2727
H 4.2545 -2.8719 0.8794
C 1.1300 -3.3243 2.1131
C -0.0173 0.2264 -0.1200
C 3.1859 -2.7592 0.9913
N -2.1569 2.2502 -3.1804
C -1.9489 2.8374 -2.0105
H -2.3487 3.8357 -1.9185
H 0.6002 -3.8767 2.8755
H -3.7008 4.0806 1.0459
H 3.0476 -4.1371 2.6294
N -1.6994 1.0127 -3.3877

Frequencies (harmonic, cm-1): 6, 18, 41, 50, 71, 107, 168, 174, 195, 244, 283, 335, 387, 395, 417, 423, 442, 479, 504, 541, 576, 618, 623, 699, 716, 734, 748, 766, 806, 841, 844, 866, 879, 892, 936, 937, 956, 976, 983, 1006, 1021, 1031, 1044, 1094, 1109, 1174, 1177, 1184, 1218, 1233, 1304, 1323, 1323, 1336, 1342, 1347, 1384, 1478, 1492, 1529, 1596, 1607, 1645, 1650, 1692, 1798, 3190, 3198, 3206, 3212, 3217, 3217, 3220, 3221, 3841
Zero-point energy: 123.4 kcal/mol
Entropy at 298.15 K (vibrations below 60 cm^-1 counted as 60): 520.0 J/(mol K)
Rotational constants (GHz): 0.919, 0.218, 0.189

**O=C(Oc1ccccc1)c1cnoc1, C10H7NO3**

21
O=C(Oc1ccccc1)c1cnoc1 C10H7NO3
H 1.3432 0.1448 4.1376
H -2.4501 -1.4895 -3.1380
H 3.1707 -1.1684 0.4849
O 0.5893 -0.2483 -0.0470
O 3.7566 -1.0591 2.4505
C -2.0477 -0.6966 -2.5243
C -0.5030 0.0547 -0.8614
H -3.3727 0.8015 -3.3010
C -1.0098 -0.9714 -1.6401
N 3.1917 -0.6384 3.6630
C 1.9898 -0.2324 3.3639
C 1.7161 -0.3625 1.9749
C 0.4768 -0.0046 1.2842
C -0.9995 1.3464 -0.9405
H -0.5871 2.1259 -0.3183
H -2.4385 2.6084 -1.8941
O -0.4989 0.4397 1.8228
C -2.0392 1.6069 -1.8249
H -0.5898 -1.9627 -1.5523
C 2.8666 -0.8847 1.4764
C -2.5645 0.5902 -2.6162

Frequencies (harmonic, cm-1): 27, 44, 70, 86, 158, 200, 267, 312, 398, 417, 482, 517, 587, 595, 622, 637, 700, 752, 772, 818, 841, 854, 864, 885, 918, 925, 930, 982, 1004, 1007, 1022, 1045, 1096, 1124, 1160, 1173, 1186, 1219, 1238, 1314, 1325, 1349, 1428, 1491, 1492, 1530, 1634, 1646, 1651, 1809, 3189, 3198, 3208, 3215, 3221, 3263, 3284
Zero-point energy: 96.0 kcal/mol
Entropy at 298.15 K (vibrations below 60 cm^-1 counted as 60): 441.6 J/(mol K)
Rotational constants (GHz): 2.532, 0.321, 0.301